Calculated bond dissociation enthalpies (isolated molecules, 298.15 K, some bonds left out, machine-learned potential, ±2 kJ/mol)

**CCNc1cccc(F)c1**

bond,radicals formed,bond dissociation enthalpy (kJ/mol)
C-C,methyl radical ([CH3]) + [CH2]Nc1cccc(F)c1,340.7
C-N,ethyl radical ([CH2]C) + [NH]c1cccc(F)c1,309.8
C-N,CC[NH] + Fc1c[c]ccc1,423.6
C-F,CCNc1c[c]ccc1 + fluorine atom ([F]),530.6
C-H,[CH2]CNc1cccc(F)c1 + hydrogen atom ([H]),427.9
C-H,C[CH]Nc1cccc(F)c1 + hydrogen atom ([H]),380.7
N-H,CC[N]c1cccc(F)c1 + hydrogen atom ([H]),372.8
C-H,CCNc1[c]ccc(F)c1 + hydrogen atom ([H]),476.1
C-H,CCNc1c[c]cc(F)c1 + hydrogen atom ([H]),471.5
C-H,CCNc1cc[c]c(F)c1 + hydrogen atom ([H]),486.4
C-H,CCNc1[c]c(F)ccc1 + hydrogen atom ([H]),482.8

**CC(=O)OC1CC(Cc2ccccc2)OC1=O**

bond,radicals formed,bond dissociation enthalpy (kJ/mol)
C-C,methyl radical ([CH3]) + O=[C]OC1CC(Cc2ccccc2)OC1=O,398.8
C-O,acetyl radical (C[C]=O) + [O]C1CC(Cc2ccccc2)OC1=O,419.7
C-O,CC([O])=O + O=C1[CH]CC(Cc2ccccc2)O1,340.3
C-C,CC(=O)OC1C[CH]OC1=O + benzyl radical ([CH2]c1ccccc1),331.7
C-C,[CH2]C1CC(OC(C)=O)C(=O)O1 + phenyl radical ([c]1ccccc1),440.3
C-H,[CH2]C(=O)OC1CC(Cc2ccccc2)OC1=O + hydrogen atom ([H]),413.6
C-H,CC(=O)O[C]1CC(Cc2ccccc2)OC1=O + hydrogen atom ([H]),387.2
C-H,CC(=O)OC1[CH]C(Cc2ccccc2)OC1=O + hydrogen atom ([H]),414.9
C-H,CC(=O)OC1C[C](Cc2ccccc2)OC1=O + hydrogen atom ([H]),405.4
C-H,CC(=O)OC1CC([CH]c2ccccc2)OC1=O + hydrogen atom ([H]),384.3
C-H,CC(=O)OC1CC(Cc2[c]cccc2)OC1=O + hydrogen atom ([H]),469.6
C-H,CC(=O)OC1CC(Cc2c[c]ccc2)OC1=O + hydrogen atom ([H]),471.4
C-H,CC(=O)OC1CC(Cc2cc[c]cc2)OC1=O + hydrogen atom ([H]),471.5

**CC1CC(C=O)CCC1OC(=O)c1ncccn1**

bond,radicals formed,bond dissociation enthalpy (kJ/mol)
C-C,methyl radical ([CH3]) + O=CC1C[CH]C(OC(=O)c2ncccn2)CC1,379.4
C-C,CC1C[CH]CCC1OC(=O)c1ncccn1 + formyl radical ([CH]=O),346.4
C-O,CC1[CH]CCC(C=O)C1 + [O]C(=O)c1ncccn1,378.3
C-O,CC1CC(C=O)CCC1[O] + O=[C]c1ncccn1,416.6
C-C,CC1CC(C=O)CCC1O[C]=O + [c]1ncccn1,407.5
C-H,[CH2]C1CC(C=O)CCC1OC(=O)c1ncccn1 + hydrogen atom ([H]),427.6
C-H,C[C]1CC(C=O)CCC1OC(=O)c1ncccn1 + hydrogen atom ([H]),410.7
C-H,CC1[CH]C(C=O)CCC1OC(=O)c1ncccn1 + hydrogen atom ([H]),416.7
C-H,CC1C[C](C=O)CCC1OC(=O)c1ncccn1 + hydrogen atom ([H]),361.6
C-H,CC1CC([C]=O)CCC1OC(=O)c1ncccn1 + hydrogen atom ([H]),372.5
C-H,CC1CC(C=O)[CH]CC1OC(=O)c1ncccn1 + hydrogen atom ([H]),415.6
C-H,CC1CC(C=O)C[CH]C1OC(=O)c1ncccn1 + hydrogen atom ([H]),421.2
C-H,CC1CC(C=O)CC[C]1OC(=O)c1ncccn1 + hydrogen atom ([H]),418.3
C-H,CC1CC(C=O)CCC1OC(=O)c1n[c]ccn1 + hydrogen atom ([H]),446.2
C-H,CC1CC(C=O)CCC1OC(=O)c1nc[c]cn1 + hydrogen atom ([H]),479.6

**C=CCc1ccc(CO)o1**

bond,radicals formed,bond dissociation enthalpy (kJ/mol)
C-C,vinyl radical ([CH]=C) + [CH2]c1ccc(CO)o1,354.2
C-C,allyl radical ([CH2]C=C) + OCc1cc[c]o1,407.1
C-C,C=CCc1cc[c]o1 + [CH2]O,451.2
C-O,[CH2]c1ccc(CC=C)o1 + hydroxyl radical ([OH]),324.5
C-H,[CH]=CCc1ccc(CO)o1 + hydrogen atom ([H]),467.6
C-H,C=[C]Cc1ccc(CO)o1 + hydrogen atom ([H]),453.6
C-H,C=C[CH]c1ccc(CO)o1 + hydrogen atom ([H]),323.5
C-H,C=CCc1[c]cc(CO)o1 + hydrogen atom ([H]),501.3
C-H,C=CCc1c[c]c(CO)o1 + hydrogen atom ([H]),501.6
C-H,C=CCc1ccc([CH]O)o1 + hydrogen atom ([H]),339.0
O-H,C=CCc1ccc(C[O])o1 + hydrogen atom ([H]),446.2

**NCc1cccc(B(O)O)c1**

bond,radicals formed,bond dissociation enthalpy (kJ/mol)
C-N,amino radical ([NH2]) + [CH2]c1cccc(B(O)O)c1,306.8
C-C,[CH2]N + OB(O)c1c[c]ccc1,397.8
C-B,NCc1c[c]ccc1 + O[B]O,491.0
B-O,NCc1cccc([B]O)c1 + hydroxyl radical ([OH]),620.9
N-H,[NH]Cc1cccc(B(O)O)c1 + hydrogen atom ([H]),420.6
C-H,N[CH]c1cccc(B(O)O)c1 + hydrogen atom ([H]),334.9
C-H,NCc1[c]ccc(B(O)O)c1 + hydrogen atom ([H]),470.2
C-H,NCc1c[c]cc(B(O)O)c1 + hydrogen atom ([H]),468.9
C-H,NCc1cc[c]c(B(O)O)c1 + hydrogen atom ([H]),461.8
O-H,NCc1cccc(B([O])O)c1 + hydrogen atom ([H]),481.6
C-H,NCc1[c]c(B(O)O)ccc1 + hydrogen atom ([H]),461.2

**Cc1ccc(C2CC(=O)NC2=O)cc1**

bond,radicals formed,bond dissociation enthalpy (kJ/mol)
C-C,methyl radical ([CH3]) + O=C1CC(c2cc[c]cc2)C(=O)N1,434.2
C-C,Cc1cc[c]cc1 + O=C1[CH]CC(=O)N1,403.3
C-H,[CH2]c1ccc(C2CC(=O)NC2=O)cc1 + hydrogen atom ([H]),374.6
C-H,Cc1[c]cc(C2CC(=O)NC2=O)cc1 + hydrogen atom ([H]),471.7
C-H,Cc1c[c]c(C2CC(=O)NC2=O)cc1 + hydrogen atom ([H]),467.6
C-H,Cc1ccc([C]2CC(=O)NC2=O)cc1 + hydrogen atom ([H]),334.7
C-H,Cc1ccc(C2[CH]C(=O)NC2=O)cc1 + hydrogen atom ([H]),396.6